## Computed bond dissociation enthalpies (isolated molecules, 298.15 K, machine-learned potential, ±0.02 eV)

### NC(=S)N[SiH3]

bond	radicals formed	bond dissociation enthalpy (eV)
C-N	N[C]=S + [NH][SiH3]	4.368
N-H	[NH]C(=S)N[SiH3] + [H]	4.216
N-H	NC(=S)[N][SiH3] + [H]	4.196
N-Si	[NH]C(N)=S + [SiH3]	4.173
C-N	[NH2] + [SiH3]N[C]=S	4.143
Si-H	NC(=S)N[SiH2] + [H]	3.955

### NC(=S)Nc1ccc(C(F)(F)F)cc1

bond	radicals formed	bond dissociation enthalpy (eV)
C-F	NC(=S)Nc1ccc([C](F)F)cc1 + [F]	5.141
C-H	NC(=S)Nc1c[c]c(C(F)(F)F)cc1 + [H]	4.952
C-C	NC(=S)Nc1cc[c]cc1 + F[C](F)F	4.788
C-H	NC(=S)Nc1[c]cc(C(F)(F)F)cc1 + [H]	4.777
N-H	[NH]C(=S)Nc1ccc(C(F)(F)F)cc1 + [H]	4.162
C-N	[NH]C(N)=S + FC(F)(F)c1cc[c]cc1	4.077
C-N	[NH2] + FC(F)(F)c1ccc(N[C]=S)cc1	3.971
N-H	NC(=S)[N]c1ccc(C(F)(F)F)cc1 + [H]	3.950
C-N	N[C]=S + [NH]c1ccc(C(F)(F)F)cc1	3.405

### NC(=S)Nc1ccc(N)cc1

bond	radicals formed	bond dissociation enthalpy (eV)
C-H	NC(=S)Nc1c[c]c(N)cc1 + [H]	4.914
C-H	NC(=S)Nc1[c]cc(N)cc1 + [H]	4.876
C-N	NC(=S)Nc1cc[c]cc1 + [NH2]	4.550
N-H	[NH]C(=S)Nc1ccc(N)cc1 + [H]	4.253
C-N	[NH]C(N)=S + Nc1cc[c]cc1	4.146
C-N	[NH2] + Nc1ccc(N[C]=S)cc1	4.033
N-H	[NH]c1ccc(NC(N)=S)cc1 + [H]	3.918
N-H	NC(=S)[N]c1ccc(N)cc1 + [H]	3.777
C-N	N[C]=S + [NH]c1ccc(N)cc1	3.294

### NC(=S)Nc1ccc([N+](=O)[O-])cc1

bond	radicals formed	bond dissociation enthalpy (eV)
C-H	NC(=S)Nc1c[c]c([N+](=O)[O-])cc1 + [H]	5.014
C-H	NC(=S)Nc1[c]cc([N+](=O)[O-])cc1 + [H]	4.744
N-H	[NH]C(=S)Nc1ccc([N+](=O)[O-])cc1 + [H]	4.140
C-N	[NH]C(N)=S + O=[N+]([O-])c1cc[c]cc1	4.079
C-N	[NH2] + O=[N+]([O-])c1ccc(N[C]=S)cc1	3.966
N-H	NC(=S)[N]c1ccc([N+](=O)[O-])cc1 + [H]	3.942
C-N	N[C]=S + [NH]c1ccc([N+](=O)[O-])cc1	3.389
C-N	NC(=S)Nc1cc[c]cc1 + O=[N+][O-]	3.177

### NC(=S)Nc1ccccc1

bond	radicals formed	bond dissociation enthalpy (eV)
C-H	NC(=S)Nc1cc[c]cc1 + [H]	4.920
C-H	NC(=S)Nc1c[c]ccc1 + [H]	4.892
C-H	NC(=S)Nc1[c]cccc1 + [H]	4.829
N-H	[NH]C(=S)Nc1ccccc1 + [H]	4.209
C-N	[NH]C(N)=S + [c]1ccccc1	4.095
C-N	[NH2] + S=[C]Nc1ccccc1	3.990
N-H	NC(=S)[N]c1ccccc1 + [H]	3.940
C-N	N[C]=S + [NH]c1ccccc1	3.401

### NC(N)=S

bond	radicals formed	bond dissociation enthalpy (eV)
N-H	[NH]C(N)=S + [H]	4.176
C-N	[NH2] + N[C]=S	4.049

### NCNC(=S)NC(=O)O

bond	radicals formed	bond dissociation enthalpy (eV)
C-O	NCNC(=S)N[C]=O + [OH]	4.804
N-H	NC[N]C(=S)NC(=O)O + [H]	4.521
N-H	[NH]CNC(=S)NC(=O)O + [H]	4.438
O-H	NCNC(=S)NC([O])=O + [H]	4.409
C-N	NCN[C]=S + [NH]C(=O)O	4.380
C-N	[NH]CN + O=C(O)N[C]=S	4.362
C-N	[NH]C(=S)NCN + O=[C]O	4.231
N-H	NCNC(=S)[N]C(=O)O + [H]	4.208
C-H	N[CH]NC(=S)NC(=O)O + [H]	3.985
C-N	[NH2] + [CH2]NC(=S)NC(=O)O	3.578
C-N	[CH2]N + [NH]C(=S)NC(=O)O	3.510

### NCNC(=S)NCC(=O)O

bond	radicals formed	bond dissociation enthalpy (eV)
O-H	NCNC(=S)NCC([O])=O + [H]	4.775
C-O	NCNC(=S)NC[C]=O + [OH]	4.738
N-H	NC[N]C(=S)NCC(=O)O + [H]	4.406
N-H	[NH]CNC(=S)NCC(=O)O + [H]	4.366
N-H	NCNC(=S)[N]CC(=O)O + [H]	4.300
C-H	N[CH]NC(=S)NCC(=O)O + [H]	3.956
C-N	[NH]CN + O=C(O)CN[C]=S	3.944
C-N	NCN[C]=S + [NH]CC(=O)O	3.905
C-H	NCNC(=S)N[CH]C(=O)O + [H]	3.665
C-C	[CH2]NC(=S)NCN + O=[C]O	3.659
C-N	[NH2] + [CH2]NC(=S)NCC(=O)O	3.514
C-N	[NH]C(=S)NCN + [CH2]C(=O)O	3.376
C-N	[CH2]N + [NH]C(=S)NCC(=O)O	3.333